Conformers (computed, isolated molecules, atoms numbered as in the SMILES, hydrogens last, machine-learned potential, ±0.1 kcal/mol)

CC(=O)Nc1cc(C(C)=O)cc(C#N)n1:

{"conformer": "1", "shape": "C1-C2-N4-C5 -179°; C2-N4-C5-C6 -1°; C6-C7-C8-C9 0°", "relative_energy_kcal_per_mol": 0.00}
{"conformer": "2", "shape": "C1-C2-N4-C5 -180°; C2-N4-C5-C6 -1°; C6-C7-C8-C9 178°", "relative_energy_kcal_per_mol": 1.38}
{"conformer": "3", "shape": "C1-C2-N4-C5 0°; C2-N4-C5-C6 -180°; C6-C7-C8-C9 180°", "relative_energy_kcal_per_mol": 4.48}
{"conformer": "4", "shape": "C1-C2-N4-C5 0°; C2-N4-C5-C6 -180°; C6-C7-C8-C9 0°", "relative_energy_kcal_per_mol": 4.98}
{"conformer": "5", "shape": "C1-C2-N4-C5 -1°; C2-N4-C5-C6 0°; C6-C7-C8-C9 179°", "relative_energy_kcal_per_mol": 5.57}

COC[C@@H](N)CC(F)(F)F:

{"conformer": "1", "shape": "C1-O2-C3-C4 -177°; O2-C3-C4-N5 61°; C3-C4-N5-H17 -55°; C3-C4-C6-C7 164°; C4-C6-C7-F8 -60°", "relative_energy_kcal_per_mol": 0.00}
{"conformer": "2", "shape": "C1-O2-C3-C4 176°; O2-C3-C4-N5 -66°; C3-C4-N5-H17 58°; C3-C4-C6-C7 163°; C4-C6-C7-F8 -60°", "relative_energy_kcal_per_mol": 0.33}
{"conformer": "3", "shape": "C1-O2-C3-C4 -180°; O2-C3-C4-N5 175°; C3-C4-N5-H17 178°; C3-C4-C6-C7 165°; C4-C6-C7-F8 -179°", "relative_energy_kcal_per_mol": 0.56}
{"conformer": "4", "shape": "C1-O2-C3-C4 -177°; O2-C3-C4-N5 -63°; C3-C4-N5-H17 51°; C3-C4-C6-C7 62°; C4-C6-C7-F8 -72°", "relative_energy_kcal_per_mol": 0.77}
{"conformer": "5", "shape": "C1-O2-C3-C4 180°; O2-C3-C4-N5 59°; C3-C4-N5-H17 -169°; C3-C4-C6-C7 67°; C4-C6-C7-F8 50°", "relative_energy_kcal_per_mol": 0.87}

CC(=O)OCC(=S)OCOc1ccccc1:

{"conformer": "1", "shape": "C1-C2-O4-C5 -175°; C2-O4-C5-C6 69°; O4-C5-C6-S7 -167°; C5-C6-O8-C9 -178°; C6-O8-C9-O10 179°", "relative_energy_kcal_per_mol": 0.00}
{"conformer": "2", "shape": "C1-C2-O4-C5 -176°; C2-O4-C5-C6 67°; O4-C5-C6-S7 30°; C5-C6-O8-C9 175°; C6-O8-C9-O10 -169°", "relative_energy_kcal_per_mol": 1.38}
{"conformer": "3", "shape": "C1-C2-O4-C5 -173°; C2-O4-C5-C6 79°; O4-C5-C6-S7 3°; C5-C6-O8-C9 -177°; C6-O8-C9-O10 79°", "relative_energy_kcal_per_mol": 2.05}
{"conformer": "4", "shape": "C1-C2-O4-C5 176°; C2-O4-C5-C6 -71°; O4-C5-C6-S7 173°; C5-C6-O8-C9 178°; C6-O8-C9-O10 -179°", "relative_energy_kcal_per_mol": 2.13}
{"conformer": "5", "shape": "C1-C2-O4-C5 -179°; C2-O4-C5-C6 68°; O4-C5-C6-S7 -160°; C5-C6-O8-C9 -175°; C6-O8-C9-O10 82°", "relative_energy_kcal_per_mol": 2.28}

COC/C(=C\C(C)=O)C1CC1:

{"conformer": "1", "shape": "C1-O2-C3-C4 180°; O2-C3-C4-C5 -167°; C4-C5-C6-C7 170°; C3-C4-C9-C10 162°", "relative_energy_kcal_per_mol": 0.00}
{"conformer": "2", "shape": "C1-O2-C3-C4 -72°; O2-C3-C4-C5 122°; C4-C5-C6-C7 168°; C3-C4-C9-C10 -141°", "relative_energy_kcal_per_mol": 0.84}
{"conformer": "3", "shape": "C1-O2-C3-C4 -169°; O2-C3-C4-C5 92°; C4-C5-C6-C7 169°; C3-C4-C9-C10 84°", "relative_energy_kcal_per_mol": 2.22}
{"conformer": "4", "shape": "C1-O2-C3-C4 79°; O2-C3-C4-C5 20°; C4-C5-C6-C7 74°; C3-C4-C9-C10 88°", "relative_energy_kcal_per_mol": 2.93}

CN1CC[C@@H](OCP(C)C)[C@@H]2NCO[C@@H]2C[C@@H]1C#N:

{"conformer": "1", "shape": "C4-C5-O6-C7 62°; C5-O6-C7-P8 171°; O6-C7-P8-C9 -50°", "relative_energy_kcal_per_mol": 0.00}
{"conformer": "2", "shape": "C4-C5-O6-C7 -101°; C5-O6-C7-P8 -85°; O6-C7-P8-C9 90°; hydrogen bond N12-H···O6 2.06 Å", "relative_energy_kcal_per_mol": 1.78}
{"conformer": "3", "shape": "C4-C5-O6-C7 -87°; C5-O6-C7-P8 180°; O6-C7-P8-C9 -176°", "relative_energy_kcal_per_mol": 2.76}
{"conformer": "4", "shape": "C4-C5-O6-C7 -80°; C5-O6-C7-P8 -172°; O6-C7-P8-C9 73°", "relative_energy_kcal_per_mol": 2.78}

CN1CC[C@@H](OCP(C)C)[C@@H]2NCO[C@@H]2C[C@H]1C#N:

{"conformer": "1", "shape": "C4-C5-O6-C7 -159°; C5-O6-C7-P8 163°; O6-C7-P8-C9 170°", "relative_energy_kcal_per_mol": 0.00}
{"conformer": "2", "shape": "C4-C5-O6-C7 -160°; C5-O6-C7-P8 166°; O6-C7-P8-C9 -74°", "relative_energy_kcal_per_mol": 0.05}
{"conformer": "3", "shape": "C4-C5-O6-C7 -73°; C5-O6-C7-P8 -176°; O6-C7-P8-C9 172°", "relative_energy_kcal_per_mol": 0.44}
{"conformer": "4", "shape": "C4-C5-O6-C7 -137°; C5-O6-C7-P8 -177°; O6-C7-P8-C9 52°", "relative_energy_kcal_per_mol": 1.24}